Relaxed molecules: calculated positions (Å); atoms in the order of the SMILES, hydrogens last

atom x y z
O1 1.19 -3.78 -0.28
C2 1.58 -3.78 0.86
O3 2.77 -4.30 1.21
C4 0.83 -3.25 2.05
C5 -0.42 -2.47 1.67
C6 -0.09 -1.14 1.00
C7 -1.31 -0.36 0.56
Cl8 -2.32 0.07 2.00
C9 -0.96 0.88 -0.20
C10 -1.25 0.97 -1.56
C11 -0.88 2.09 -2.30
C12 -0.21 3.13 -1.67
C13 0.22 4.32 -2.47
F14 -0.62 4.58 -3.48
F15 0.30 5.43 -1.72
F16 1.43 4.13 -3.01
C17 0.09 3.06 -0.31
C18 -0.28 1.94 0.42
H19 3.17 -4.64 0.40
H20 1.52 -2.64 2.64
H21 0.58 -4.11 2.67
H22 -1.01 -2.29 2.57
H23 -1.02 -3.08 0.99
H24 0.51 -1.32 0.10
H25 0.51 -0.52 1.67
H26 -1.96 -0.99 -0.05
H27 -1.78 0.16 -2.04
H28 -1.12 2.15 -3.35
H29 0.60 3.88 0.17
H30 -0.07 1.89 1.47

SMILES: O=C(O)CCC[C@@H](Cl)c1ccc(C(F)(F)F)cc1


atom x y z
C1 -2.31 -0.32 1.91
C2 -1.25 -0.38 0.84
O3 -1.55 -0.51 -0.33
C4 0.19 -0.28 1.30
C5 1.20 -0.39 0.18
C6 1.14 0.81 -0.78
C7 1.22 0.40 -2.23
O8 0.27 -0.52 -2.60
Cl9 1.09 1.92 -3.24
H10 -2.17 0.56 2.53
H11 -2.21 -1.19 2.56
H12 -3.29 -0.32 1.46
H13 0.29 0.67 1.84
H14 0.34 -1.06 2.06
H15 0.99 -1.31 -0.38
H16 2.20 -0.49 0.60
H17 1.94 1.52 -0.57
H18 0.20 1.35 -0.65
H19 2.20 0.00 -2.50
H20 -0.49 -0.43 -2.01

SMILES: CC(=O)CCC[C@@H](O)Cl